Conformers, calculated (gas phase, atoms numbered as in the SMILES, hydrogens last, from a machine-learned potential, ±0.004 eV)

C1NC[C@@H]2[C@H]3CCOCC[C@@H]3CO[C@@H]2N1:

conformer: shape | relative energy (eV)
- 1: C5 on C4 axial; O13 on C14 equatorial; C3 on C4 equatorial; C6 on C5 equatorial; C10 on C11 equatorial; N15 on C14 axial | 0.000
- 2: differs in other angles | 0.175
- 3: differs in other angles | 0.276

C1NC[C@@H]2C[C@@H](CC[C@@H]3C[C@H]4CCOC[C@@H]43)C[C@H]2N1:

- 1: C5-C6-C7-C8 180°; C6-C7-C8-C9 -177°; C7-C8-C9-C10 178° | 0.000
- 2: C5-C6-C7-C8 -179°; C6-C7-C8-C9 179°; C7-C8-C9-C10 -75° | 0.018
- 3: C5-C6-C7-C8 -69°; C6-C7-C8-C9 -179°; C7-C8-C9-C10 -75° | 0.022
- 4: C5-C6-C7-C8 177°; C6-C7-C8-C9 64°; C7-C8-C9-C10 177° | 0.042
- 5: C5-C6-C7-C8 57°; C6-C7-C8-C9 -174°; C7-C8-C9-C10 180° | 0.044

C1NC[C@@H]2C[C@@H](CC[C@H]3C[C@H]4CCOC[C@H]43)C[C@@H]2N1:

- 1: C5-C6-C7-C8 -65°; C6-C7-C8-C9 178°; C7-C8-C9-C10 -174° | 0.000
- 2: C5-C6-C7-C8 -178°; C6-C7-C8-C9 180°; C7-C8-C9-C10 -176° | 0.005
- 3: C5-C6-C7-C8 -178°; C6-C7-C8-C9 179°; C7-C8-C9-C10 69° | 0.010
- 4: C5-C6-C7-C8 -61°; C6-C7-C8-C9 -67°; C7-C8-C9-C10 78° | 0.027
- 5: C5-C6-C7-C8 -63°; C6-C7-C8-C9 -61°; C7-C8-C9-C10 -173° | 0.029

C1NC[C@@H]2C[C@@H](Nc3nnsn3)CC[C@H]2N1:

- 1: C5-C6-N7-C8 -69°; C6-N7-C8-N9 167°; C5 on C4 equatorial; C14 on C15 equatorial; C3 on C4 equatorial; N7 on C6 axial; N16 on C15 equatorial | 0.000
- 2: C5-C6-N7-C8 -167°; C6-N7-C8-N9 -167°; C5 on C4 equatorial; C14 on C15 equatorial; C3 on C4 equatorial; N7 on C6 axial; N16 on C15 equatorial | 0.002
- 3: C5-C6-N7-C8 -68°; C6-N7-C8-N9 -20°; C5 on C4 equatorial; C14 on C15 equatorial; C3 on C4 equatorial; N7 on C6 axial; N16 on C15 equatorial | 0.038
- 4: C5-C6-N7-C8 -169°; C6-N7-C8-N9 20°; C5 on C4 equatorial; C14 on C15 equatorial; C3 on C4 equatorial; N7 on C6 axial; N16 on C15 equatorial | 0.040
- 5: C5-C6-N7-C8 -66°; C6-N7-C8-N9 -20°; C5 on C4 equatorial; C14 on C15 equatorial; C3 on C4 equatorial; N7 on C6 axial; N16 on C15 equatorial | 0.043

C1NC[C@@H]2C[C@H](Nc3nnsn3)CC[C@H]2N1:

- 1: C5-C6-N7-C8 70°; C6-N7-C8-N9 -166° | 0.000
- 2: C5-C6-N7-C8 166°; C6-N7-C8-N9 166° | 0.005
- 3: C5-C6-N7-C8 79°; C6-N7-C8-N9 169° | 0.018
- 4: C5-C6-N7-C8 170°; C6-N7-C8-N9 166° | 0.028
- 5: C5-C6-N7-C8 169°; C6-N7-C8-N9 -20° | 0.042

C1NC[C@@H]2C[C@@H]2N1:

- 1: differs in other angles | 0.000
- 2: differs in other angles | 0.084
- 3: differs in other angles | 0.115

17
C1NC[C@@H]2C[C@@H]2N1 conformer 1, 0.000 eV
C 0.0673 -1.0340 1.3287
N -1.2336 -0.7053 0.7693
C -1.2595 0.6900 0.3449
C -0.0364 1.1314 -0.4326
C 0.4351 0.3713 -1.6366
C 1.2193 0.3001 -0.3485
N 1.2041 -0.9133 0.4312
H 0.0470 -2.0529 1.7099
H 0.2218 -0.3591 2.1726
H -1.4341 -1.3152 -0.0140
H -1.3307 1.2996 1.2487
H -2.1665 0.8655 -0.2343
H 0.1128 2.2023 -0.4637
H 0.8470 0.9269 -2.4653
H -0.1095 -0.5232 -1.9096
H 2.1587 0.8363 -0.3271
H 1.2570 -1.7206 -0.1735

17
C1NC[C@@H]2C[C@@H]2N1 conformer 2, 0.084 eV
C -0.1819 1.6452 0.2353
N 0.2941 1.2236 -1.0613
C 1.1597 0.0520 -0.9334
C 0.6517 -1.0071 0.0224
C -0.6992 -1.6511 -0.1424
C -0.4752 -0.6515 0.9590
N -1.0857 0.6515 0.8069
H -0.7282 2.5820 0.1407
H 0.7074 1.8208 0.8551
H -0.5097 0.9974 -1.6353
H 2.1272 0.4048 -0.5692
H 1.3226 -0.3658 -1.9269
H 1.4234 -1.6428 0.4358
H -0.7938 -2.6982 0.1037
H -1.3278 -1.3008 -0.9493
H -0.4193 -1.0276 1.9719
H -1.4653 0.9675 1.6871

17
C1NC[C@@H]2C[C@@H]2N1 conformer 3, 0.115 eV
C 0.9755 0.8975 0.9023
N -0.4227 1.0432 1.2623
C -1.1964 -0.1243 0.8381
C -0.8955 -0.6112 -0.5739
C 0.2779 -1.5465 -0.7812
C 0.3842 -0.1256 -1.2192
N 1.2612 0.7920 -0.5278
H 1.3474 -0.0007 1.3976
H 1.5376 1.7454 1.2867
H -0.7923 1.8729 0.8132
H -1.0010 -0.9227 1.5572
H -2.2522 0.1259 0.9241
H -1.7512 -0.7563 -1.2183
H 0.8205 -1.8431 0.1060
H 0.2076 -2.3067 -1.5439
H 0.3656 0.0514 -2.2845
H 1.1341 1.7087 -0.9386